Proton affinities (calculated, isolated molecules, 298.15 K, ±0.02 eV):

**N#CC1CC(C(=O)O)CO1**

ion formed,atom,proton affinity (eV)
[NH+]#CC1CC(C(=O)O)CO1,N,8.440
N#CC1CC(C(O)=[OH+])CO1,O,8.309
N#CC1CC(C(=O)O)C[OH+]1,O,8.190
N#CC1CC(C(=O)[OH2+])CO1,O,7.471

**N#CC1CC(C(F)(F)F)CO1**

ion formed,atom,proton affinity (eV)
[NH+]#CC1CC(C(F)(F)F)CO1,N,8.101
N#CC1CC(C(F)(F)F)C[OH+]1,O,7.587

**N#CC1CC(C(N)=O)CO1**

ion formed,atom,proton affinity (eV)
N#CC1CC(C(N)=[OH+])CO1,O,9.003

**N#CC1CC(C2CC2)CO1**

ion formed,atom,proton affinity (eV)
[NH+]#CC1CC(C2CC2)CO1,N,8.288
N#CC1CC(C2CC2)C[OH+]1,O,8.076

**N#CC1CC(CO)CO1**

ion formed,atom,proton affinity (eV)
[NH+]#CC1CC(CO)CO1,N,8.497
N#CC1CC(CO)C[OH+]1,O,8.472
N#CC1CC(C[OH2+])CO1,O,8.433

**N#CC1CC(Cc2ccccc2)CO1**

ion formed,atom,proton affinity (eV)
N#CC1CC(Cc2ccccc2)C[OH+]1,O,8.409
[NH+]#CC1CC(Cc2ccccc2)CO1,N,8.361

**N#CC1CC(Cl)CO1**

ion formed,atom,proton affinity (eV)
[NH+]#CC1CC(Cl)CO1,N,8.254
N#CC1CC(Cl)C[OH+]1,O,7.722

**N#CC1CC(N)CO1**

ion formed,atom,proton affinity (eV)
N#CC1CC([NH3+])CO1,N,9.256
[NH+]#CC1CC(N)CO1,N,8.573

**N#CC1CC(O)CO1**

ion formed,atom,proton affinity (eV)
[NH+]#CC1CC(O)CO1,N,8.399
N#CC1CC([OH2+])CO1,O,8.013
N#CC1CC(O)C[OH+]1,O,7.957

**N#CC1CC(c2ccccc2)CO1**

ion formed,atom,proton affinity (eV)
[NH+]#CC1CC(c2ccccc2)CO1,N,8.424
N#CC1CC(c2ccccc2)C[OH+]1,O,8.026

**N#CC1COC(Br)C1**

ion formed,atom,proton affinity (eV)
[NH+]#CC1COC(Br)C1,N,8.184
N#CC1C[OH+]C(Br)C1,O,7.635

**N#CC1COC(C(F)(F)F)C1**

ion formed,atom,proton affinity (eV)
[NH+]#CC1COC(C(F)(F)F)C1,N,7.971
N#CC1C[OH+]C(C(F)(F)F)C1,O,7.592